Calculated bond lengths and angles of BrN1CCCCC1 (gas phase, atoms numbered as in the SMILES, hydrogens last):

bond: length (Å)
Br1-N2: 1.901
N2-C3: 1.467
C3-C4: 1.523
C4-C5: 1.523
C5-C6: 1.523
C6-C7: 1.523
C7-N2: 1.467
C3-H8: 1.088
C3-H9: 1.099
C4-H10: 1.091
C4-H11: 1.092
C5-H12: 1.090
C5-H13: 1.094
C6-H14: 1.091
C6-H15: 1.092
C7-H16: 1.088
C7-H17: 1.099

angle: value (degrees)
Br1-N2-C3: 107.9
Br1-N2-C7: 107.9
C3-N2-C7: 110.5
N2-C3-C4: 108.4
C3-C4-C5: 110.7
C4-C5-C6: 110.0
C5-C6-C7: 110.7
C6-C7-N2: 108.4